## Geometry, calculated (gas phase, Å, at the energy minimum)

### N[C@H](Cl)O[C@H](C(F)F)[C@@H](N)c1nnno1, C5H8ClF2N5O2

Rotational constants (GHz): 0.613, 0.454, 0.311

23
C5H8ClF2N5O2
N -2.355 -0.042 -0.957
C -2.189 -0.520 0.363
Cl -3.274 0.260 1.574
O -0.901 -0.236 0.843
C 0.167 -0.784 0.097
C 0.526 -2.179 0.579
F 0.832 -2.156 1.897
F -0.549 -3.000 0.430
C 1.355 0.154 0.296
N 2.465 -0.294 -0.532
C 0.947 1.569 0.028
N 1.195 2.603 0.767
N 0.683 3.660 0.041
N 0.179 3.297 -1.036
O 0.331 1.870 -1.105
H -2.308 0.968 -0.990
H -3.234 -0.348 -1.348
H -2.417 -1.579 0.409
H -0.093 -0.841 -0.963
H 1.366 -2.602 0.034
H 1.656 0.117 1.341
H 2.297 -0.085 -1.508
H 3.322 0.168 -0.262

### C#CC[C@@H](O)CC(=O)COC, C8H12O3

Rotational constants (GHz): 1.419, 0.614, 0.463

23
C8H12O3
C 2.982 0.457 -2.429
C 2.812 -0.325 -1.527
C 2.568 -1.274 -0.445
C 1.090 -1.606 -0.280
O 1.026 -2.593 0.732
C 0.277 -0.378 0.093
C -1.179 -0.692 0.289
O -1.629 -1.818 0.204
C -2.121 0.442 0.635
O -1.463 1.678 0.567
C -2.317 2.739 0.937
H 3.148 1.141 -3.222
H 2.944 -0.873 0.498
H 3.104 -2.202 -0.638
H 0.711 -2.009 -1.224
H 0.104 -2.870 0.771
H 0.363 0.404 -0.665
H 0.653 0.064 1.020
H -2.507 0.250 1.644
H -2.971 0.396 -0.056
H -3.183 2.797 0.272
H -1.742 3.656 0.860
H -2.670 2.617 1.965